Calculated enthalpies of isomers of C11H22N2O (isolated molecules, 298.15 K, machine-learned potential, ±1 kJ/mol):

isomer	enthalpy above the lowest of these (kJ/mol)
C=C[C@@H]1CC[C@@](NO)(C(C)(C)C)NC1	0.0
C=C[C@@H]1CC[C@](NO)(C(C)(C)C)NC1	11.7